**Conformers of C=CC#Cc1cccc(/C=C\SCN)c1, computed (gas phase, atoms numbered as in the SMILES, hydrogens last, machine-learned potential, ±0.4 kJ/mol)**

conformer	shape	energy above the lowest (kJ/mol)
1	C8-C9-C10-C11 -155°; C10-C11-S12-C13 157°; C11-S12-C13-N14 -71°; S12-C13-N14-H26 -57°	0.0
2	C8-C9-C10-C11 -22°; C10-C11-S12-C13 -161°; C11-S12-C13-N14 70°; S12-C13-N14-H26 -61°	0.1
3	C8-C9-C10-C11 -16°; C10-C11-S12-C13 -162°; C11-S12-C13-N14 72°; S12-C13-N14-H26 57°	0.2
4	C8-C9-C10-C11 12°; C10-C11-S12-C13 164°; C11-S12-C13-N14 -72°; S12-C13-N14-H26 62°	0.3